Conformers (calculated, isolated molecules, atoms numbered as in the SMILES, hydrogens last, from a machine-learned potential, ±0.004 eV)

**CP(C)[C@@H]1CSC[C@@H]2CCN[C@]21SCc1cccc(F)c1**

conformer	shape	energy above the lowest (eV)
1	C1-P2-C4-C5 -56°; N11-C12-S13-C14 57°; C12-S13-C14-C15 -65°; S13-C14-C15-C16 125°; P2 on C4 equatorial; C9 on C8 equatorial; N11 on C12 equatorial; S13 on C12 axial	0.000
2	C1-P2-C4-C5 -46°; N11-C12-S13-C14 46°; C12-S13-C14-C15 -73°; S13-C14-C15-C16 127°; P2 on C4 equatorial; C9 on C8 equatorial; N11 on C12 equatorial; S13 on C12 axial	0.001
3	C1-P2-C4-C5 -59°; N11-C12-S13-C14 32°; C12-S13-C14-C15 -85°; S13-C14-C15-C16 132°; P2 on C4 equatorial; C9 on C8 equatorial; N11 on C12 equatorial; S13 on C12 axial	0.037
4	C1-P2-C4-C5 18°; N11-C12-S13-C14 -11°; C12-S13-C14-C15 -96°; S13-C14-C15-C16 147°; P2 on C4 equatorial; C9 on C8 equatorial; N11 on C12 equatorial; S13 on C12 axial	0.043
5	C1-P2-C4-C5 -159°; N11-C12-S13-C14 33°; C12-S13-C14-C15 174°; S13-C14-C15-C16 94°; P2 on C4 equatorial; C9 on C8 equatorial; N11 on C12 equatorial; S13 on C12 axial	0.045

**CC(=O)ON1CCC(Cc2ccccc2)CC1**

conformer	shape	energy above the lowest (eV)
1	C1-C2-O4-N5 -1°; C2-O4-N5-C6 120°; C7-C8-C9-C10 177°; C8-C9-C10-C11 107°; O4 on N5 equatorial; C9 on C8 equatorial	0.000
2	C1-C2-O4-N5 178°; C2-O4-N5-C6 87°; C7-C8-C9-C10 -177°; C8-C9-C10-C11 74°; O4 on N5 equatorial; C9 on C8 axial	0.006
3	C1-C2-O4-N5 176°; C2-O4-N5-C6 86°; C7-C8-C9-C10 -176°; C8-C9-C10-C11 73°; O4 on N5 axial; C9 on C8 equatorial	0.010
4	C1-C2-O4-N5 0°; C2-O4-N5-C6 120°; C7-C8-C9-C10 -174°; C8-C9-C10-C11 75°; O4 on N5 axial; C9 on C8 equatorial	0.046
5	C1-C2-O4-N5 1°; C2-O4-N5-C6 122°; C7-C8-C9-C10 -60°; C8-C9-C10-C11 104°; O4 on N5 axial; C9 on C8 equatorial	0.047